Calculated conformers (isolated molecules, atoms numbered as in the SMILES, hydrogens last, machine-learned potential, ±0.4 kJ/mol)

CS(=O)(=O)[C@]1(N)[C@H](OC(F)(F)F)CCC[C@@H]1[N+](=O)[O-]

conformer	shape	ΔE (kJ/mol)
1	C1-S2-C5-N6 -174°; S2-C5-N6-H23 55°; C5-C7-O8-C9 170°; C7-O8-C9-F10 -40°; C15-C16-N17-O18 126°; S2 on C5 equatorial; N6 on C5 axial; O8 on C7 axial; N17 on C16 axial	0.0
2	C1-S2-C5-N6 -175°; S2-C5-N6-H23 -62°; C5-C7-O8-C9 145°; C7-O8-C9-F10 -60°; C15-C16-N17-O18 121°; S2 on C5 equatorial; N6 on C5 axial; O8 on C7 axial; N17 on C16 axial	0.5
3	C1-S2-C5-N6 41°; S2-C5-N6-H23 64°; C5-C7-O8-C9 156°; C7-O8-C9-F10 -47°; C15-C16-N17-O18 176°; S2 on C5 axial; N6 on C5 equatorial; O8 on C7 equatorial; N17 on C16 equatorial; hydrogen bond N6-H···O18 2.08 Å	2.5
4	C1-S2-C5-N6 52°; S2-C5-N6-H23 -160°; C5-C7-O8-C9 126°; C7-O8-C9-F10 58°; C15-C16-N17-O18 164°; S2 on C5 axial; N6 on C5 equatorial; O8 on C7 equatorial; N17 on C16 equatorial; hydrogen bond N6-H···O18 2.11 Å	3.4

CS(=O)(=O)[C@]1(N)[C@@H](OC(F)(F)F)CCC[C@@H]1[N+](=O)[O-]

conformer	shape	ΔE (kJ/mol)
1	C1-S2-C5-N6 145°; S2-C5-N6-H23 56°; C5-C7-O8-C9 -165°; C7-O8-C9-F10 -74°; C15-C16-N17-O18 81°; S2 on C5 equatorial; N6 on C5 axial; O8 on C7 equatorial; N17 on C16 axial	0.0
2	C1-S2-C5-N6 -21°; S2-C5-N6-H23 86°; C5-C7-O8-C9 -135°; C7-O8-C9-F10 -55°; C15-C16-N17-O18 24°; S2 on C5 axial; N6 on C5 equatorial; O8 on C7 axial; N17 on C16 equatorial; hydrogen bond N6-H···O19 2.09 Å	4.5
3	C1-S2-C5-N6 -21°; S2-C5-N6-H23 85°; C5-C7-O8-C9 -160°; C7-O8-C9-F10 -76°; C15-C16-N17-O18 -159°; S2 on C5 axial; N6 on C5 equatorial; O8 on C7 axial; N17 on C16 equatorial; hydrogen bond N6-H···O18 2.10 Å; hydrogen bond N6-H···O8 2.14 Å	7.1
4	C1-S2-C5-N6 57°; S2-C5-N6-H23 -171°; C5-C7-O8-C9 -135°; C7-O8-C9-F10 -56°; C15-C16-N17-O18 -18°; S2 on C5 axial; N6 on C5 equatorial; O8 on C7 axial; N17 on C16 equatorial; hydrogen bond N6-H···O19 2.23 Å	9.3

CS(=O)(=O)[C@@]1(N)[C@H](OC(F)(F)F)CCC[C@@H]1[N+](=O)[O-]

conformer	shape	ΔE (kJ/mol)
1	C1-S2-C5-N6 -38°; S2-C5-N6-H23 -64°; C5-C7-O8-C9 168°; C7-O8-C9-F10 -40°; C15-C16-N17-O18 -79°; S2 on C5 equatorial; N6 on C5 axial; O8 on C7 equatorial; N17 on C16 equatorial; hydrogen bond N6-H···O18 2.08 Å	0.0
2	C1-S2-C5-N6 68°; S2-C5-N6-H23 52°; C5-C7-O8-C9 139°; C7-O8-C9-F10 63°; C15-C16-N17-O18 -77°; S2 on C5 equatorial; N6 on C5 axial; O8 on C7 equatorial; N17 on C16 equatorial; hydrogen bond N6-H···O18 2.12 Å	2.3
3	C1-S2-C5-N6 -58°; S2-C5-N6-H23 171°; C5-C7-O8-C9 135°; C7-O8-C9-F10 176°; C15-C16-N17-O18 157°; S2 on C5 axial; N6 on C5 equatorial; O8 on C7 axial; N17 on C16 axial	6.1
4	C1-S2-C5-N6 38°; S2-C5-N6-H23 -100°; C5-C7-O8-C9 134°; C7-O8-C9-F10 -66°; C15-C16-N17-O18 -28°; S2 on C5 axial; N6 on C5 equatorial; O8 on C7 axial; N17 on C16 axial; hydrogen bond N6-H···O19 2.15 Å	10.8

CS(=O)(=O)[C@]1(N)C[C@H](C#N)CS1

conformer	shape	ΔE (kJ/mol)
1	C1-S2-C5-N6 -179°; S2-C5-N6-H16 -51°	0.0
2	C1-S2-C5-N6 -72°; S2-C5-N6-H16 84°	2.8
3	C1-S2-C5-N6 -60°; S2-C5-N6-H16 -61°	3.1
4	C1-S2-C5-N6 60°; S2-C5-N6-H16 59°	4.2
5	C1-S2-C5-N6 -179°; S2-C5-N6-H16 60°	4.5

CS(=O)(=O)[C@]1(N)C[C@@H](C#N)CS1

conformer	shape	ΔE (kJ/mol)
1	C1-S2-C5-N6 -64°; S2-C5-N6-H16 177°	0.0
2	C1-S2-C5-N6 -62°; S2-C5-N6-H16 -61°	0.6
3	C1-S2-C5-N6 58°; S2-C5-N6-H16 180°	2.1
4	C1-S2-C5-N6 56°; S2-C5-N6-H16 58°	2.1
5	C1-S2-C5-N6 -72°; S2-C5-N6-H16 -40°	5.4

CS(=O)(=O)[C@]1(N)CCCCCCO1

conformer	shape	ΔE (kJ/mol)
1	C1-S2-C5-N6 -62°; S2-C5-N6-H17 172°	0.0
2	C1-S2-C5-N6 60°; S2-C5-N6-H17 62°	0.2
3	C1-S2-C5-N6 -60°; S2-C5-N6-H17 -72°	3.5
4	C1-S2-C5-N6 63°; S2-C5-N6-H17 -178°	3.8
5	C1-S2-C5-N6 -52°; S2-C5-N6-H17 89°	4.7